# Calculated heats of reaction (gas phase, 298.15 K, ±0.03 eV)

reaction: type | reaction enthalpy (eV) | Gibbs energy of reaction (eV)
- C#Cc1nc(C(=O)OC)co1 + methane, C -> C#Cc1nc(C)co1 + methyl formate, COC=O: exchange of groups with methane | 0.224 | 0.131
- C#Cc1nc(C(=O)OC)co1 + methane, C -> acetylene, C#C + COC(=O)c1coc(C)n1: exchange of groups with methane | 0.029 | 0.011
- C#Cc1nc(C(=O)OC)co1 + chlorine, ClCl -> C#Cc1nc(C(=O)OC)c(Cl)o1 + hydrogen chloride, Cl: chlorination of the aromatic ring | -1.045 | -1.020
- C#Cc1nc(C(=O)OC)co1 + nitric acid, O[N+](=O)[O-] -> C#Cc1nc(C(=O)OC)c([N+](=O)[O-])o1 + water, O: nitration of the aromatic ring with nitric acid | -0.683 | -0.630
- C#Cc1nc(C(=O)OC)co1 + chlorine, ClCl -> C#Cc1nc(C(=O)OCCl)co1 + hydrogen chloride, Cl: chlorination of a saturated carbon | -1.201 | -1.164
- C#Cc1nc(C(=O)OC)co1 + water, O -> C#Cc1nc(C(=O)O)co1 + methanol, CO: hydrolysis of the C(=O)-O bond | 0.198 | 0.158
- C#Cc1nc(C(=O)OC)co1 + hydrogen, [H][H] -> C=Cc1nc(C(=O)OC)co1: hydrogenation of the C#C bond to C=C | -2.046 | -1.659
- C#Cc1nc(C(C)(C)C)co1 + chlorine, ClCl -> C#Cc1nc(C(C)(C)C)c(Cl)o1 + hydrogen chloride, Cl: chlorination of the aromatic ring | -1.029 | -0.999
- C#Cc1nc(C(C)(C)C)co1 + methane, C -> acetylene, C#C + Cc1nc(C(C)(C)C)co1: exchange of groups with methane | 0.068 | 0.048
- C#Cc1nc(C(C)(C)C)co1 + nitric acid, O[N+](=O)[O-] -> C#Cc1nc(C(C)(C)C)c([N+](=O)[O-])o1 + water, O: nitration of the aromatic ring with nitric acid | -0.869 | -0.787
- C#Cc1nc(C(C)(C)C)co1 + chlorine, ClCl -> C#Cc1nc(C(C)(C)CCl)co1 + hydrogen chloride, Cl: chlorination of a saturated carbon | -1.244 | -1.217
- C#Cc1nc(C(C)(C)C)co1 + hydrogen, [H][H] -> C=Cc1nc(C(C)(C)C)co1: hydrogenation of the C#C bond to C=C | -2.021 | -1.635
- C#Cc1nc(C(C)(C)C)co1 + methane, C -> C#Cc1nc(C)co1 + isobutane, CC(C)C: exchange of groups with methane | 0.223 | 0.132
- C#Cc1nc(C(F)(F)F)co1 + chlorine, ClCl -> C#Cc1nc(C(F)(F)F)c(Cl)o1 + hydrogen chloride, Cl: chlorination of the aromatic ring | -0.975 | -0.949
- C#Cc1nc(C(F)(F)F)co1 + hydrogen, [H][H] -> C=Cc1nc(C(F)(F)F)co1: hydrogenation of the C#C bond to C=C | -2.060 | -1.674
- C#Cc1nc(C(F)(F)F)co1 + nitric acid, O[N+](=O)[O-] -> C#Cc1nc(C(F)(F)F)c([N+](=O)[O-])o1 + water, O: nitration of the aromatic ring with nitric acid | -0.681 | -0.613
- C#Cc1nc(C(F)(F)F)co1 + methane, C -> C#Cc1nc(C)co1 + fluoroform, FC(F)F: exchange of groups with methane | 0.031 | -0.047
- C#Cc1nc(C(F)(F)F)co1 + methane, C -> acetylene, C#C + Cc1nc(C(F)(F)F)co1: exchange of groups with methane | 0.005 | -0.013